Bonds broken and formed (calculated, gas phase, 298.15 K, bond dissociation enthalpies in kcal/mol, from a machine-learned potential, ±0.5 kcal/mol)

COC(O)CC1CC1 + Br → CBr + OC(O)CC1CC1
Broken: C-O in COC(O)CC1CC1 83.5, Br-H in Br 87.2
Formed: C-Br in CBr 70.2, O-H in OC(O)CC1CC1 105.7
ΔH = 170.7 - 175.9 = -5.2 kcal/mol

COC(O)CCC#N + C → CO + COCCCC#N
Broken: O-C in COC(O)CCC#N 98.7, C-H in C 104.7
Formed: O-C in CO 91.8, C-H in COCCCC#N 95.4
ΔH = 203.4 - 187.2 = 16.2 kcal/mol

COC(O)CCl + S → CS + OC(O)CCl
Broken: C-O in COC(O)CCl 86.0, S-H in S 90.9
Formed: C-S in CS 74.4, O-H in OC(O)CCl 108.1
ΔH = 176.9 - 182.5 = -5.6 kcal/mol